Conformers, calculated (gas phase, atoms numbered as in the SMILES, hydrogens last, from a machine-learned potential, ±0.4 kJ/mol)

O=C(Nc1cccnn1)c1csnc1[C@H](O)[C@]12CCCC[C@H]1CC2:

conformer,shape,ΔE (kJ/mol)
1,O1-C2-N3-C4 -8°; C2-N3-C4-C5 10°; O1-C2-C10-C11 -14°; N13-C14-C15-O16 -139°; C14-C15-O16-H31 -169°; hydrogen bond N3-H···O16 1.73 Å,0.0
2,O1-C2-N3-C4 -1°; C2-N3-C4-C5 -7°; O1-C2-C10-C11 138°; N13-C14-C15-O16 -126°; C14-C15-O16-H31 -47°; hydrogen bond O16-H···O1 1.85 Å,0.0
3,O1-C2-N3-C4 -6°; C2-N3-C4-C5 3°; O1-C2-C10-C11 -17°; N13-C14-C15-O16 -139°; C14-C15-O16-H31 78°; hydrogen bond N3-H···O16 1.78 Å,0.4
4,O1-C2-N3-C4 -6°; C2-N3-C4-C5 7°; O1-C2-C10-C11 -25°; N13-C14-C15-O16 -129°; C14-C15-O16-H31 76°; hydrogen bond N3-H···O16 1.85 Å,1.5
5,O1-C2-N3-C4 -2°; C2-N3-C4-C5 -1°; O1-C2-C10-C11 149°; N13-C14-C15-O16 -133°; C14-C15-O16-H31 -48°; hydrogen bond O16-H···O1 1.79 Å,3.2

O=C(Nc1ccco1)[C@H]1CCCC[C@H]2CCCN[C@H]21:

conformer,shape,ΔE (kJ/mol)
1,O1-C2-N3-C4 0°; C2-N3-C4-C5 0°; O1-C2-C9-C10 91°; C13 on C14 axial; C9 on C19 equatorial; hydrogen bond N3-H···N18 2.01 Å,0.0
2,O1-C2-N3-C4 0°; C2-N3-C4-C5 1°; O1-C2-C9-C10 -67°; C13 on C14 axial; C9 on C19 equatorial; hydrogen bond N18-H···O1 2.14 Å,9.0
3,O1-C2-N3-C4 4°; C2-N3-C4-C5 -5°; O1-C2-C9-C10 -90°; C13 on C14 axial; C9 on C19 equatorial; hydrogen bond N18-H···O1 2.14 Å,9.4
4,O1-C2-N3-C4 -177°; C2-N3-C4-C5 -95°; O1-C2-C9-C10 -93°; C13 on C14 axial; C9 on C19 equatorial; hydrogen bond N18-H···O1 2.15 Å,11.7
5,O1-C2-N3-C4 0°; C2-N3-C4-C5 1°; O1-C2-C9-C10 156°; C13 on C14 axial; C9 on C19 equatorial,14.9

O=C(Nc1ccco1)[C@H]1CCCC[C@H]2CCCN[C@@H]21:

conformer,shape,ΔE (kJ/mol)
1,O1-C2-N3-C4 -1°; C2-N3-C4-C5 2°; O1-C2-C9-C10 -68°; C13 on C14 equatorial; C9 on C19 equatorial; hydrogen bond N18-H···O1 2.21 Å,0.0
2,O1-C2-N3-C4 8°; C2-N3-C4-C5 -8°; O1-C2-C9-C10 118°; C13 on C14 equatorial; C9 on C19 equatorial,6.9
3,O1-C2-N3-C4 -3°; C2-N3-C4-C5 0°; O1-C2-C9-C10 -5°; hydrogen bond N3-H···N18 2.04 Å,13.9
4,O1-C2-N3-C4 -1°; C2-N3-C4-C5 2°; O1-C2-C9-C10 -73°,17.9

O=C(Nc1ccco1)[C@H]1CCCC[C@@H]2CCCN[C@H]21:

conformer,shape,ΔE (kJ/mol)
1,O1-C2-N3-C4 0°; C2-N3-C4-C5 1°; O1-C2-C9-C10 69°; C13 on C14 equatorial; C9 on C19 equatorial; hydrogen bond N3-H···N18 1.86 Å,0.0
2,O1-C2-N3-C4 -11°; C2-N3-C4-C5 9°; O1-C2-C9-C10 -20°; C13 on C14 equatorial; C9 on C19 equatorial,2.0
3,O1-C2-N3-C4 -1°; C2-N3-C4-C5 -106°; O1-C2-C9-C10 53°; C13 on C14 equatorial; C9 on C19 equatorial; hydrogen bond N3-H···N18 1.87 Å,6.8
4,O1-C2-N3-C4 -7°; C2-N3-C4-C5 8°; O1-C2-C9-C10 -35°,8.8

O=C(Nc1ccco1)[C@H]1CCCC[C@@H]2CCCN[C@@H]21:

conformer,shape,ΔE (kJ/mol)
1,O1-C2-N3-C4 2°; C2-N3-C4-C5 -1°; O1-C2-C9-C10 -62°; C13 on C14 axial; C9 on C19 equatorial,0.0
2,O1-C2-N3-C4 4°; C2-N3-C4-C5 -6°; O1-C2-C9-C10 -98°; C13 on C14 axial; C9 on C19 equatorial,0.8
3,O1-C2-N3-C4 4°; C2-N3-C4-C5 -7°; O1-C2-C9-C10 74°; C13 on C14 equatorial; C9 on C19 axial; hydrogen bond N3-H···N18 1.86 Å,2.0
4,O1-C2-N3-C4 -2°; C2-N3-C4-C5 1°; O1-C2-C9-C10 13°; C13 on C14 equatorial; C9 on C19 axial; hydrogen bond N3-H···N18 1.82 Å,3.6
5,O1-C2-N3-C4 177°; C2-N3-C4-C5 83°; O1-C2-C9-C10 -104°; C13 on C14 axial; C9 on C19 equatorial,3.9

O=C(Nc1ccco1)N[C@H]1CCN[C@H]2NCSCC[C@H]2C1:

conformer,shape,ΔE (kJ/mol)
1,O1-C2-N3-C4 158°; C2-N3-C4-C5 -104°; O1-C2-N9-C10 7°; C2-N9-C10-C11 159°,0.0
2,O1-C2-N3-C4 165°; C2-N3-C4-C5 90°; O1-C2-N9-C10 6°; C2-N9-C10-C11 75°,9.0
3,O1-C2-N3-C4 162°; C2-N3-C4-C5 -116°; O1-C2-N9-C10 9°; C2-N9-C10-C11 78°,12.8
4,O1-C2-N3-C4 -163°; C2-N3-C4-C5 -91°; O1-C2-N9-C10 0°; C2-N9-C10-C11 -61°,16.6
5,O1-C2-N3-C4 4°; C2-N3-C4-C5 -6°; O1-C2-N9-C10 10°; C2-N9-C10-C11 -65°,21.8